## Computed molecules in contact (isolated molecules, best geometry found, against the relaxed molecules far apart, ±0.4 kJ/mol)

{"pair": "O=S(=O)(O)CF with C=C", "energy_gained_on_contact_kj_per_mol": 26.8, "closest_contact": "H···C 2.25 Å"}